Computed reaction enthalpies from bond strengths (gas phase, 298.15 K, bond dissociation enthalpies in kcal/mol, machine-learned potential, ±0.5 kcal/mol)

O=C(NC[N+](=O)[O-])C(CCl)C1CC1 + water (O) -> O=[N+]([O-])CNO + O=CC(CCl)C1CC1; broken N-C in O=C(NC[N+](=O)[O-])C(CCl)C1CC1 98.5, O-H in water (O) 118.6; formed N-O in O=[N+]([O-])CNO 63.7, C-H in O=CC(CCl)C1CC1 89.7; ΔH 217.1 - 153.4 = 63.7 kcal/mol

Cc1cccc(C(=O)NCC(=O)O)c1 + hydrogen bromide (Br) -> bromomethane (CBr) + O=C(O)CNC(=O)c1ccccc1; broken C-C in Cc1cccc(C(=O)NCC(=O)O)c1 103.5, Br-H in hydrogen bromide (Br) 87.2; formed C-Br in bromomethane (CBr) 70.2, C-H in O=C(O)CNC(=O)c1ccccc1 112.8; ΔH 190.7 - 183.0 = 7.7 kcal/mol

OCOCF + hydrogen fluoride (F) -> FCF + OCO; broken C-O in OCOCF 92.6, F-H in hydrogen fluoride (F) 136.3; formed C-F in FCF 119.6, O-H in OCO 105.0; ΔH 228.9 - 224.6 = 4.3 kcal/mol

O=[N+]([O-])c1cccc(Cl)c1 + hydrogen peroxide (OO) -> O=[N+]([O-])c1cc(O)cc(Cl)c1 + water (O); broken C-H in O=[N+]([O-])c1cccc(Cl)c1 113.7, O-O in hydrogen peroxide (OO) 50.1; formed C-O in O=[N+]([O-])c1cc(O)cc(Cl)c1 112.2, H-O in water (O) 118.6; ΔH 163.8 - 230.8 = -67.0 kcal/mol

Cc1cnccc1F + hydrogen peroxide (OO) -> methanol (CO) + Oc1cnccc1F; broken C-C in Cc1cnccc1F 107.0, O-O in hydrogen peroxide (OO) 50.1; formed C-O in methanol (CO) 91.8, C-O in Oc1cnccc1F 112.2; ΔH 157.1 - 204.0 = -46.9 kcal/mol